## Bond dissociation enthalpies, computed (isolated molecules, 298.15 K, ±0.02 eV)

### COC1CC(O)CCC1=O

bond: radicals formed | bond dissociation enthalpy (eV)
C-O: methoxy radical (C[O]) + O=C1[CH]CC(O)CC1 | 3.420
C-O: methyl radical ([CH3]) + [O]C1CC(O)CCC1=O | 3.559
C-H: CO[C]1CC(O)CCC1=O + hydrogen atom ([H]) | 3.657
C-H: COC1CC(O)C[CH]C1=O + hydrogen atom ([H]) | 3.985
C-H: COC1C[C](O)CCC1=O + hydrogen atom ([H]) | 4.174
C-O: COC1C[CH]CCC1=O + hydroxyl radical ([OH]) | 4.213
C-H: [CH2]OC1CC(O)CCC1=O + hydrogen atom ([H]) | 4.216
C-H: COC1CC(O)[CH]CC1=O + hydrogen atom ([H]) | 4.342
C-H: COC1[CH]C(O)CCC1=O + hydrogen atom ([H]) | 4.381
O-H: COC1CC([O])CCC1=O + hydrogen atom ([H]) | 4.677

### C#CC(C)(C)CC(=O)OC

C-C: C#C[C](C)C + [CH2]C(=O)OC | 3.102
C-C: C#C[C](C)CC(=O)OC + methyl radical ([CH3]) | 3.325
C-O: C#CC(C)(C)CC([O])=O + methyl radical ([CH3]) | 3.793
C-C: C#CC([CH2])(C)C + CO[C]=O | 4.072
C-H: C#CC(C)(C)[CH]C(=O)OC + hydrogen atom ([H]) | 4.135
C-H: C#CC(C)(C)CC(=O)O[CH2] + hydrogen atom ([H]) | 4.315
C-O: C#CC(C)(C)C[C]=O + methoxy radical (C[O]) | 4.329
C-H: C#CC([CH2])(C)CC(=O)OC + hydrogen atom ([H]) | 4.470
C-C: [C]#C + COC(=O)C[C](C)C | 5.236
C-H: [C]#CC(C)(C)CC(=O)OC + hydrogen atom ([H]) | 5.771